Geometry and vibrations (computed, gas phase, Å, at the energy minimum)

**O=C(CO)/N=C\[C@H]1CO1, C5H7NO3**

16
C5H7NO3
H 2.739 0.695 -0.023
H -0.348 -1.582 1.318
H -2.723 -0.416 1.029
N 0.045 -0.801 -1.282
C 1.194 -0.272 -1.221
O -1.762 0.408 -0.569
O -2.374 -1.226 1.425
O 0.870 0.816 0.968
C -0.997 -0.517 -0.397
H -0.007 2.100 -0.470
C 1.670 0.696 -0.199
H 1.444 2.791 0.452
C -1.234 -1.548 0.681
C 0.912 1.929 0.076
H -1.344 -2.524 0.200
H 1.915 -0.550 -1.987

Frequencies (harmonic, cm-1): 68, 103, 122, 165, 213, 263, 308, 388, 406, 529, 577, 666, 756, 799, 859, 892, 936, 952, 1043, 1065, 1107, 1116, 1177, 1183, 1186, 1264, 1275, 1316, 1415, 1424, 1465, 1498, 1522, 1740, 1751, 3032, 3070, 3121, 3122, 3153, 3229, 3728
Zero-point energy: 77.2 kcal/mol
Entropy at 298.15 K (vibrations below 60 cm^-1 counted as 60): 386.7 J/(mol K)
Rotational constants (GHz): 2.907, 1.236, 1.115

**BrCNCBr, C2H5Br2N**

10
C2H5Br2N
H 0.706 1.379 -0.440
H 2.062 -0.527 -0.432
N 0.413 0.585 0.107
H -1.356 1.601 0.429
H -1.567 -0.014 -0.314
C -0.984 0.585 0.382
H 0.764 -1.415 0.432
Br -1.358 -0.205 2.137
Br 0.322 -1.361 -2.026
C 0.997 -0.628 -0.275

Frequencies (harmonic, cm-1): 33, 150, 191, 370, 422, 478, 566, 674, 891, 945, 1047, 1189, 1201, 1282, 1286, 1331, 1486, 1503, 1520, 3078, 3129, 3181, 3212, 3598
Zero-point energy: 46.8 kcal/mol
Entropy at 298.15 K (vibrations below 60 cm^-1 counted as 60): 354.8 J/(mol K)
Rotational constants (GHz): 5.934, 0.564, 0.546

**O/N=C(/O)[C@H]1CCCCS1, C6H11NO2S**

21
C6H11NO2S
C -1.166 -0.308 -0.426
C 0.636 2.050 0.290
H 0.715 -3.948 -1.482
C -1.257 0.480 0.876
H -1.532 -1.326 -0.283
O 1.794 -0.756 0.845
H 1.292 1.632 1.052
S 0.980 1.241 -1.292
C -0.822 1.932 0.707
O 0.471 -3.022 -1.443
H 0.916 3.090 0.129
H -0.962 2.470 1.647
H 0.195 -0.836 -1.991
H -1.796 0.167 -1.180
H 2.291 -1.470 1.262
H -0.640 0.004 1.642
C 1.119 -1.307 -0.188
N 1.251 -2.565 -0.357
H -1.451 2.416 -0.044
C 0.254 -0.391 -1.000
H -2.287 0.448 1.235

Frequencies (harmonic, cm-1): 24, 119, 164, 210, 235, 266, 282, 340, 354, 361, 407, 485, 493, 561, 592, 683, 686, 764, 798, 840, 860, 922, 953, 988, 1003, 1050, 1080, 1114, 1146, 1174, 1230, 1266, 1271, 1297, 1314, 1337, 1374, 1389, 1396, 1405, 1428, 1476, 1481, 1490, 1501, 1724, 3028, 3035, 3037, 3063, 3076, 3082, 3091, 3102, 3122, 3769, 3855
Zero-point energy: 109.5 kcal/mol
Entropy at 298.15 K (vibrations below 60 cm^-1 counted as 60): 407.8 J/(mol K)
Rotational constants (GHz): 1.881, 0.839, 0.784

**Cc1c(P(C)C)ccc(C(F)(F)F)c1C, C11H14F3P**

29
C11H14F3P
C 0.545 2.135 0.505
H -3.338 1.715 0.184
C -1.456 0.643 0.318
H 2.415 -0.142 -2.132
H 0.021 2.709 1.267
F -4.108 -0.283 1.273
H 0.764 -2.528 0.099
C 0.762 -0.379 0.258
C -1.218 -1.764 0.152
H -2.220 2.342 1.384
C -0.056 0.763 0.357
H 2.494 1.493 -1.447
H -1.668 -2.742 0.085
C 3.165 -1.904 0.035
C -3.513 -0.816 0.194
H 1.593 2.081 0.793
F -3.865 -2.104 0.161
H 4.247 -1.860 -0.086
H 0.478 2.700 -0.427
P 2.586 -0.189 0.322
H 2.953 -2.529 0.901
H -1.929 2.633 -0.322
C -2.291 1.894 0.392
H 2.732 -2.357 -0.858
F -4.076 -0.238 -0.880
C 0.161 -1.634 0.163
H 3.959 0.516 -1.544
C -2.021 -0.634 0.221
C 2.884 0.480 -1.369

Frequencies (harmonic, cm-1): 44, 55, 73, 112, 145, 151, 179, 186, 195, 218, 236, 245, 274, 288, 290, 316, 355, 382, 410, 437, 495, 512, 543, 560, 586, 638, 642, 690, 729, 743, 758, 831, 841, 845, 883, 906, 922, 968, 978, 1025, 1035, 1063, 1068, 1145, 1168, 1187, 1206, 1234, 1246, 1308, 1315, 1330, 1355, 1413, 1427, 1438, 1467, 1470, 1476, 1481, 1485, 1490, 1510, 1517, 1524, 1617, 1637, 3029, 3032, 3033, 3048, 3100, 3106, 3117, 3119, 3126, 3130, 3136, 3189, 3207, 3225
Zero-point energy: 142.8 kcal/mol
Entropy at 298.15 K (vibrations below 60 cm^-1 counted as 60): 524.8 J/(mol K)
Rotational constants (GHz): 1.099, 0.294, 0.252

**CC(=O)CCCCCC(C)(C)C, C11H22O**

34
C11H22O
C -0.657 -1.264 -1.888
H -1.595 0.496 0.001
H 0.040 1.404 3.996
C -0.301 2.106 1.972
O 1.927 -1.726 -2.884
H 1.134 -4.570 -3.861
H -2.339 2.217 1.207
H -0.266 -0.038 2.056
H 1.004 -0.992 -0.553
H -0.808 -2.921 -3.279
H 1.271 3.165 0.914
C -0.086 -0.938 -0.514
C 0.062 0.744 1.363
H 0.005 4.209 1.567
H 1.460 2.132 3.240
H 1.711 -4.709 -2.211
H -0.304 3.254 0.120
H -0.336 -0.505 -2.603
C -0.231 -2.631 -2.395
C 1.756 -4.089 -3.107
H 0.142 3.158 3.818
H -0.418 -1.695 0.203
H -0.427 -3.407 -1.650
C -1.812 2.229 2.161
C 0.376 2.206 3.338
H 2.782 -4.023 -3.456
C -0.503 0.440 -0.018
C 0.196 3.247 1.088
H 1.154 0.671 1.315
H -2.196 1.410 2.772
C 1.227 -2.711 -2.797
H -2.056 3.166 2.663
H -0.163 1.189 -0.737
H -1.748 -1.225 -1.842

Frequencies (harmonic, cm-1): 19, 34, 41, 84, 98, 104, 110, 152, 216, 236, 256, 264, 278, 281, 335, 344, 365, 411, 430, 463, 471, 516, 608, 730, 754, 760, 804, 823, 914, 932, 950, 951, 959, 963, 985, 1017, 1030, 1052, 1081, 1087, 1114, 1119, 1158, 1204, 1216, 1247, 1268, 1288, 1297, 1313, 1341, 1351, 1353, 1385, 1400, 1400, 1402, 1407, 1415, 1429, 1457, 1475, 1480, 1485, 1487, 1487, 1493, 1493, 1495, 1512, 1514, 1514, 1525, 1775, 2999, 3011, 3020, 3020, 3022, 3026, 3029, 3037, 3038, 3042, 3058, 3063, 3078, 3094, 3094, 3096, 3099, 3101, 3107, 3110, 3112, 3162
Zero-point energy: 195.3 kcal/mol
Entropy at 298.15 K (vibrations below 60 cm^-1 counted as 60): 520.3 J/(mol K)
Rotational constants (GHz): 2.240, 0.279, 0.272

**CCN1CCC(C#N)CC1, C8H14N2**

24
C8H14N2
H -1.276 0.854 2.875
H 2.137 -0.038 -1.673
H -0.512 -0.121 -3.202
H 0.507 1.312 -3.029
C -0.977 -1.154 2.481
H 1.113 -0.124 -3.865
N 0.442 0.274 -0.546
H -0.975 -1.277 -0.275
H -1.633 1.577 0.591
C 0.627 0.617 1.875
C 1.080 -0.301 -1.725
C -0.936 -0.182 -0.407
H 1.205 0.353 2.760
H 0.690 1.696 1.734
C -1.615 0.501 0.769
H 1.023 -1.401 -1.702
H 2.233 0.237 0.504
N -1.069 -2.265 2.788
H -2.643 0.152 0.861
C -0.848 0.251 2.072
H -1.482 0.057 -1.317
C 1.199 -0.076 0.650
H 1.205 -1.167 0.811
C 0.506 0.223 -3.030

Frequencies (harmonic, cm-1): 60, 90, 145, 155, 242, 254, 274, 326, 366, 409, 449, 459, 525, 584, 665, 781, 814, 825, 831, 921, 927, 965, 1028, 1041, 1070, 1087, 1110, 1134, 1152, 1176, 1183, 1218, 1262, 1269, 1320, 1330, 1348, 1364, 1368, 1387, 1394, 1404, 1423, 1443, 1478, 1491, 1496, 1503, 1505, 1512, 1524, 2287, 2924, 2927, 2935, 3047, 3054, 3055, 3066, 3072, 3083, 3106, 3109, 3110, 3124, 3131
Zero-point energy: 134.6 kcal/mol
Entropy at 298.15 K (vibrations below 60 cm^-1 counted as 60): 406.9 J/(mol K)
Rotational constants (GHz): 2.586, 0.808, 0.782